Proton affinities (computed, isolated molecules, 298.15 K, from a machine-learned potential, ±0.5 kcal/mol)

CC(C)(C)C1CCCC(O)N1:

ion formed: atom; proton affinity (kcal/mol)
- CC(C)(C)C1CCCC(O)[NH2+]1: N; 230.0

C=CCOC(=O)COC(F)(F)F:

- C=CCOC(=[OH+])COC(F)(F)F: O; 195.6
- C=CC[OH+]C(=O)COC(F)(F)F: O; 177.9

Cc1c[nH]c(C(=O)O)n1:

- Cc1c[nH]c(C(=O)O)[nH+]1: N; 222.0
- Cc1c[nH]c(C(O)=[OH+])n1: O; 201.4
- Cc1c[nH]c(C(=O)[OH2+])n1: O; 181.5

Oc1nc(-c2ccccc2)c[nH]1:

- Oc1[nH]cc(-c2ccccc2)[nH+]1: N; 223.6
- [OH2+]c1nc(-c2ccccc2)c[nH]1: O; 165.7

CCC1CC(c2ccccc2)CCC1=O:

- CCC1CC(c2ccccc2)CCC1=[OH+]: O; 202.9

CSc1cccc(OCC(N)=O)c1:

- CSc1cccc(OCC(N)=[OH+])c1: O; 208.9
- C[SH+]c1cccc(OCC(N)=O)c1: S; 203.9

O=C1CC(C2CC2)CN1O:

- ON1CC(C2CC2)CC1=[OH+]: O; 212.9

CCCc1cccc(C=O)c1:

- CCCc1cccc(C=[OH+])c1: O; 202.8

SC=C=CCS:

- SC=C=CC[SH2+]: S; 189.8
- SCC=C=C[SH2+]: S; 188.3

CC#CCC(N)=O:

- CC#CCC(N)=[OH+]: O; 209.7

CNc1cnc2c(c1)SC([N+](=O)[O-])CC2(C)C(=O)Nc1nccs1:

- CNc1cnc2c(c1)SC([N+](=O)[O-])CC2(C)C(=O)Nc1[nH+]ccs1: N; 231.7
- CNc1c[nH+]c2c(c1)SC([N+](=O)[O-])CC2(C)C(=O)Nc1nccs1: N; 228.0
- CNc1cnc2c(c1)SC([N+](=O)[O-])CC2(C)C(=[OH+])Nc1nccs1: O; 224.3
- C[NH2+]c1cnc2c(c1)SC([N+](=O)[O-])CC2(C)C(=O)Nc1nccs1: N; 207.3

C=CCC(O)(C#N)C[Si](C)(C)C:

- C=CCC(O)(C#[NH+])C[Si](C)(C)C: N; 194.6
- C=CCC([OH2+])(C#N)C[Si](C)(C)C: O; 189.8